Molecules relaxed and distorted, calculated positions (Å). Atoms in the order of the SMILES, hydrogens last

C[S@](=O)C[C@H](CO)CCO:

Relaxed:
C1: at (-0.353, 1.295, -2.862)
S2: at (0.654, 0.875, -1.441)
O3: at (1.373, -0.386, -1.807)
C4: at (-0.731, 0.435, -0.366)
C5: at (-0.305, 0.045, 1.052)
C6: at (0.294, 1.234, 1.785)
O7: at (-0.625, 2.317, 1.722)
C8: at (0.658, -1.142, 1.146)
C9: at (0.124, -2.465, 0.617)
O10: at (-0.170, -2.467, -0.765)
H11: at (0.331, 1.517, -3.676)
H12: at (-0.960, 2.167, -2.630)
H13: at (-0.973, 0.437, -3.113)
H14: at (-1.359, 1.325, -0.324)
H15: at (-1.256, -0.383, -0.857)
H16: at (-1.230, -0.223, 1.573)
H17: at (1.248, 1.511, 1.325)
H18: at (0.488, 0.952, 2.824)
H19: at (-0.253, 3.058, 2.202)
H20: at (1.594, -0.906, 0.636)
H21: at (0.903, -1.291, 2.201)
H22: at (-0.804, -2.721, 1.131)
H23: at (0.854, -3.248, 0.853)
H24: at (0.502, -1.938, -1.224)

1.431 eV higher:
C1: at (-0.353, 1.295, -2.862)
S2: at (0.511, 1.127, -1.368)
O3: at (1.373, -0.386, -1.807)
C4: at (-0.731, 0.435, -0.366)
C5: at (-0.305, 0.045, 1.052)
C6: at (0.294, 1.234, 1.785)
O7: at (-0.625, 2.317, 1.722)
C8: at (0.658, -1.142, 1.146)
C9: at (0.124, -2.465, 0.617)
O10: at (-0.170, -2.467, -0.765)
H11: at (0.331, 1.517, -3.676)
H12: at (-0.960, 2.167, -2.630)
H13: at (-0.973, 0.437, -3.113)
H14: at (-1.359, 1.325, -0.324)
H15: at (-1.256, -0.383, -0.857)
H16: at (-1.230, -0.223, 1.573)
H17: at (1.248, 1.511, 1.325)
H18: at (0.488, 0.952, 2.824)
H19: at (-0.253, 3.058, 2.202)
H20: at (1.594, -0.906, 0.636)
H21: at (0.903, -1.291, 2.201)
H22: at (-0.804, -2.721, 1.131)
H23: at (0.854, -3.248, 0.853)
H24: at (0.502, -1.938, -1.224)

CCOC(=O)CC(=O)OC:

Relaxed:
C1: at (1.180, 0.007, -2.715)
C2: at (0.274, 1.188, -2.460)
O3: at (-0.134, 1.225, -1.077)
C4: at (-1.137, 0.402, -0.750)
O5: at (-1.767, -0.261, -1.532)
C6: at (-1.371, 0.414, 0.737)
C7: at (-0.329, -0.422, 1.440)
O8: at (0.503, -1.100, 0.898)
O9: at (-0.466, -0.320, 2.769)
C10: at (0.468, -1.107, 3.520)
H11: at (2.038, 0.035, -2.047)
H12: at (0.645, -0.926, -2.558)
H13: at (1.536, 0.036, -3.744)
H14: at (-0.615, 1.155, -3.085)
H15: at (0.790, 2.131, -2.610)
H16: at (-2.352, -0.004, 0.947)
H17: at (-1.329, 1.428, 1.131)
H18: at (0.353, -2.159, 3.276)
H19: at (0.229, -0.925, 4.561)
H20: at (1.485, -0.797, 3.297)

0.347 eV higher:
C1: at (1.180, 0.007, -2.715)
C2: at (0.274, 1.188, -2.460)
O3: at (-0.033, 1.307, -1.108)
C4: at (-1.137, 0.402, -0.750)
O5: at (-1.767, -0.261, -1.532)
C6: at (-1.371, 0.414, 0.737)
C7: at (-0.329, -0.422, 1.440)
O8: at (0.503, -1.100, 0.898)
O9: at (-0.466, -0.320, 2.769)
C10: at (0.468, -1.107, 3.520)
H11: at (2.038, 0.035, -2.047)
H12: at (0.645, -0.926, -2.558)
H13: at (1.536, 0.036, -3.744)
H14: at (-0.615, 1.155, -3.085)
H15: at (0.790, 2.131, -2.610)
H16: at (-2.352, -0.004, 0.947)
H17: at (-1.329, 1.428, 1.131)
H18: at (0.353, -2.159, 3.276)
H19: at (0.229, -0.925, 4.561)
H20: at (1.485, -0.797, 3.297)

C=C/C=C(\C(=O)CC)[C@H]1CO1:

Relaxed:
C1: at (-1.661, 3.462, -0.835)
C2: at (-1.324, 2.165, -0.822)
C3: at (-0.665, 1.582, 0.330)
C4: at (-0.268, 0.303, 0.500)
C5: at (-0.462, -0.769, -0.520)
O6: at (-1.305, -0.697, -1.393)
C7: at (0.466, -1.964, -0.432)
C8: at (0.273, -2.945, -1.573)
C9: at (0.453, -0.077, 1.749)
C10: at (1.866, 0.259, 1.960)
O11: at (0.827, 0.980, 2.625)
H12: at (-1.461, 4.101, 0.015)
H13: at (-2.147, 3.908, -1.691)
H14: at (-1.545, 1.530, -1.666)
H15: at (-0.439, 2.264, 1.143)
H16: at (1.493, -1.590, -0.395)
H17: at (0.300, -2.451, 0.534)
H18: at (-0.746, -3.325, -1.586)
H19: at (0.957, -3.785, -1.473)
H20: at (0.451, -2.462, -2.531)
H21: at (0.074, -0.951, 2.269)
H22: at (2.381, 0.819, 1.189)
H23: at (2.478, -0.359, 2.604)

0.939 eV higher:
C1: at (-1.661, 3.462, -0.835)
C2: at (-1.324, 2.165, -0.822)
C3: at (-0.665, 1.582, 0.330)
C4: at (-0.268, 0.303, 0.500)
C5: at (-0.462, -0.769, -0.520)
O6: at (-1.305, -0.697, -1.393)
C7: at (0.466, -1.964, -0.432)
C8: at (0.477, -2.869, -1.570)
C9: at (0.453, -0.077, 1.749)
C10: at (1.866, 0.259, 1.960)
O11: at (0.827, 0.980, 2.625)
H12: at (-1.461, 4.101, 0.015)
H13: at (-2.147, 3.908, -1.691)
H14: at (-1.545, 1.530, -1.666)
H15: at (-0.439, 2.264, 1.143)
H16: at (1.493, -1.590, -0.395)
H17: at (0.300, -2.451, 0.534)
H18: at (-0.746, -3.325, -1.586)
H19: at (0.957, -3.785, -1.473)
H20: at (0.451, -2.462, -2.531)
H21: at (0.074, -0.951, 2.269)
H22: at (2.381, 0.819, 1.189)
H23: at (2.478, -0.359, 2.604)